Bonds broken and formed (computed, gas phase, 298.15 K, bond dissociation enthalpies in kcal/mol, ±0.6 kcal/mol)

CCC(c1cccnc1)c1ccsc1C + Cl (hydrogen chloride) -> Cc1sccc1C(CCCl)c1cccnc1 + [H][H] (hydrogen); broken C-H in CCC(c1cccnc1)c1ccsc1C 101.9, Cl-H in Cl (hydrogen chloride) 103.0; formed C-Cl in Cc1sccc1C(CCCl)c1cccnc1 85.7, H-H in [H][H] (hydrogen) 104.1; ΔH 204.9 - 189.8 = 15.1 kcal/mol